One bond to hydrogen stretched or pressed: calculated positions (Å) and forces (meV/Å, ±9); atoms in the order of the SMILES, hydrogens last

| molecule | bond | relaxed length (Å) | length (Å) | force on H, away from its neighbour (meV/Å) | energy above the relaxed shape (meV) |
| --- | --- | --- | --- | --- | --- |
| O=C=C(CB(O)O)c1ccc([N+](=O)[O-])cc1 | O6–H19 | 0.961 | 1.058 | -3624 | 196 |
| C=C[C@H](C#CC)OC/C=C/Br | C6–H17 | 1.087 | 1.305 | -3953 | 527 |
| NC(=O)/C=C/[C@H](C=O)C(=O)O | C7–H17 | 1.102 | 1.014 | 3540 | 144 |

O=C=C(CB(O)O)c1ccc([N+](=O)[O-])cc1:

O1: at (-2.984, 1.119, 2.339); force (-20, -2, 15)
C2: at (-2.034, 1.133, 1.672); force (29, 6, -19)
C3: at (-0.943, 1.158, 0.922); force (-3, -15, -7)
C4: at (-0.035, 2.368, 1.004); force (-1, 1, -28)
B5: at (1.404, 2.048, 1.587); force (190, -29, 78)
O6: at (2.421, 2.890, 1.268); force (3021, -802, 1474)
O7: at (1.652, 0.994, 2.411); force (-10, -12, 13)
C8: at (-0.671, 0.034, 0.018); force (-5, 8, 14)
C9: at (0.424, 0.093, -0.850); force (12, 23, -3)
C10: at (0.705, -0.957, -1.714); force (2, -27, -10)
C11: at (-0.118, -2.068, -1.706); force (-6, 2, 9)
N12: at (0.175, -3.179, -2.613); force (-23, -16, 8)
O13: at (1.148, -3.073, -3.345); force (17, 10, -9)
O14: at (-0.573, -4.146, -2.584); force (1, 6, 2)
C15: at (-1.216, -2.161, -0.859); force (15, -18, -18)
C16: at (-1.484, -1.111, -0.002); force (0, 24, 3)
H17: at (-0.485, 3.118, 1.658); force (-14, 19, 14)
H18: at (0.044, 2.846, 0.026); force (-6, 0, 3)
H19: at (3.327, 2.613, 1.738); force (-3166, 846, -1554)
H20: at (0.880, 0.441, 2.548); force (-23, -23, 3)
H21: at (1.064, 0.964, -0.864); force (-4, -7, 1)
H22: at (1.548, -0.922, -2.387); force (-6, 6, 7)
H23: at (-1.834, -3.044, -0.881); force (3, 3, -1)
H24: at (-2.337, -1.182, 0.661); force (-4, -1, 5)

C=C[C@H](C#CC)OC/C=C/Br:

C1: at (0.530, -1.455, 2.711); force (-19, 8, -35)
C2: at (-0.296, -0.528, 2.239); force (6, -5, 9)
C3: at (-0.694, -0.377, 0.798); force (32, 15, -7)
C4: at (0.002, -1.299, -0.109); force (-68, 88, 88)
C5: at (0.573, -2.035, -0.873); force (24, -243, -253)
C6: at (1.274, -2.923, -1.796); force (-2261, -1689, -1770)
O7: at (-0.453, 0.982, 0.454); force (9, -34, 32)
C8: at (-1.022, 1.338, -0.783); force (-28, 17, -33)
C9: at (-0.693, 2.758, -1.106); force (6, -5, -2)
C10: at (0.062, 3.521, -0.326); force (-9, -8, -9)
Br11: at (0.472, 5.306, -0.769); force (-2, 0, 4)
H12: at (0.757, -1.508, 3.765); force (5, 2, 24)
H13: at (0.992, -2.178, 2.054); force (4, -3, 1)
H14: at (-0.755, 0.199, 2.897); force (4, 0, 0)
H15: at (-1.773, -0.566, 0.717); force (-10, -4, -7)
H16: at (1.905, -2.348, -2.472); force (-151, -100, -108)
H17: at (0.427, -3.611, -2.511); force (2584, 2071, 2158)
H18: at (1.909, -3.619, -1.251); force (-149, -115, -102)
H19: at (-2.113, 1.210, -0.748); force (20, 2, -3)
H20: at (-0.645, 0.685, -1.580); force (2, 1, 7)
H21: at (-1.098, 3.148, -2.031); force (-3, 3, 6)
H22: at (0.496, 3.186, 0.601); force (1, 2, 0)

NC(=O)/C=C/[C@H](C=O)C(=O)O:

N1: at (1.506, 1.151, 2.774); force (-12, 11, -29)
C2: at (0.714, 1.543, 1.741); force (-5, 50, 19)
O3: at (0.288, 2.678, 1.636); force (15, -47, 5)
C4: at (0.421, 0.468, 0.751); force (8, 0, 21)
C5: at (-0.382, 0.734, -0.279); force (-19, -17, -33)
C6: at (-0.825, -0.258, -1.326); force (-9, 49, -45)
C7: at (-2.093, -0.925, -0.790); force (-293, 2048, -2572)
O8: at (-3.185, -0.711, -1.241); force (-196, 72, -116)
C9: at (0.220, -1.314, -1.573); force (-13, 26, -10)
O10: at (0.512, -2.183, -0.791); force (-7, -11, 8)
O11: at (0.797, -1.181, -2.776); force (11, -18, 6)
H12: at (1.808, 0.203, 2.879); force (2, -16, -1)
H13: at (1.709, 1.816, 3.496); force (4, 10, 9)
H14: at (0.864, -0.511, 0.884); force (6, -5, 5)
H15: at (-0.809, 1.727, -0.347); force (-2, 5, 0)
H16: at (-1.072, 0.253, -2.251); force (8, 10, -13)
H17: at (-1.938, -1.546, -0.004); force (506, -2177, 2745)
H18: at (1.451, -1.888, -2.850); force (-7, 11, 2)